# Enthalpies of isomers (computed, isolated molecules, 298.15 K)

## C10H18N4O (±0.011 eV)

isomer: enthalpy above the lowest of these (eV)
CNC[C@@H]1CN[C@@H](C#N)[C@H](NC(C)=O)C1: 0.137
CNC[C@@H]1CN[C@H](C#N)[C@@H](NC(C)=O)C1: 0.121
CNC[C@@H]1CN[C@@H](C#N)[C@@H](NC(C)=O)C1: 0.000

## C10H9BrO (±0.01 eV)

O=CC/C=C\c1cccc(Br)c1: 0.071
O=CC/C=C/c1cccc(Br)c1: 0.000

## C16H21N5OS (±0.04 eV)

C[C@@H](c1cncnc1)[C@H](COC[C@H]1CCCS1)c1cnnnc1: 3.628
Cc1nc(Cc2ccsn2)ncc1/C=C/[C@@H]1OCN[C@H]1N(C)C: 2.600
C[C@@H]1C[C@H](C(=O)Nc2ccns2)N[C@H](NCc2ccccc2)N1: 0.993
Cc1cc(C(=O)Nc2ncns2)cnc1NCC1CCCCC1: 0.000

## C20H31N3O (±0.015 eV)

C[C@@]1(NC[C@@H]2C[C@@H](CO)C[C@H]2C#N)CCC[C@H]2CC[C@@H](C#N)[C@@H]2C1: 0.246
C[C@@]1(NC[C@@H]2C[C@H](CO)C[C@H]2C#N)CCC[C@H]2CC[C@@H](C#N)[C@@H]2C1: 0.125
C[C@@]1(NC[C@H]2C[C@@H](CO)C[C@@H]2C#N)CCC[C@H]2CC[C@@H](C#N)[C@H]2C1: 0.100
C[C@@]1(NC[C@@H]2C[C@@H](CO)C[C@@H]2C#N)CCC[C@@H]2CC[C@H](C#N)[C@H]2C1: 0.000

## C7H8N10OS (±0.013 eV)

CCOc1nc(/C(=N/c2nnnn2C#N)NN)ns1: 0.109
CCOc1nc(/C(=N\c2nnnn2C#N)NN)ns1: 0.000

## C6H14N2OSi (±0.009 eV)

C[Si](C)(C)/C=N\CC(N)=O: 0.118
C[Si](C)(C)/C=N/CC(N)=O: 0.000